Calculated bond dissociation enthalpies (isolated molecules, 298.15 K, ±0.019 eV):

CC(=N)S(C)(=O)=O

bond: radicals formed | bond dissociation enthalpy (eV)
C-C: [CH3] + CS(=O)(=O)[C]=N | 3.999
C-S: C[C]=N + C[S](=O)=O | 2.849
C-S: CC(=N)[S](=O)=O + [CH3] | 2.975
C-H: [CH2]C(=N)S(C)(=O)=O + [H] | 4.027
N-H: CC(=[N])S(C)(=O)=O + [H] | 3.918
C-H: [CH2]S(=O)(=O)C(C)=N + [H] | 4.515

CC(=N)[N+](=O)[O-]

C-C: [CH3] + N=[C][N+](=O)[O-] | 4.358
C-H: [CH2]C(=N)[N+](=O)[O-] + [H] | 4.056
N-H: CC(=[N])[N+](=O)[O-] + [H] | 4.330
C-N: C[C]=N + O=[N+][O-] | 2.584